Calculated bond lengths and angles (isolated molecules, atoms numbered as in the SMILES, hydrogens last):

O=C[C@H]1CC[C@@H](/C=N\O)CSC1

bond: length (Å)
- O1=C2: 1.207
- C2-C3: 1.511
- C3-C4: 1.537
- C4-C5: 1.533
- C5-C6: 1.532
- C6-C7: 1.502
- C7=N8: 1.276
- N8-O9: 1.405
- C6-C10: 1.532
- C10-S11: 1.806
- S11-C12: 1.805
- C12-C3: 1.524

angle: value (degrees)
- O1-C2-C3: 125.1
- C2-C3-C4: 108.0
- C2-C3-C12: 110.9
- C4-C3-C12: 115.1
- C3-C4-C5: 115.0
- C4-C5-C6: 114.0
- C5-C6-C7: 109.5
- C5-C6-C10: 115.0
- C7-C6-C10: 107.7
- C6-C7-N8: 126.9
- C7-N8-O9: 111.1
- C6-C10-S11: 116.2
- C10-S11-C12: 99.1
- S11-C12-C3: 115.2

O=C[C@H]1CC[C@@H](C=O)NC1

bond: length (Å)
- O1=C2: 1.208
- C2-C3: 1.507
- C3-C4: 1.536
- C4-C5: 1.526
- C5-C6: 1.522
- C6-C7: 1.511
- C7=O8: 1.206
- C6-N9: 1.458
- N9-C10: 1.459
- C10-C3: 1.528

angle: value (degrees)
- O1-C2-C3: 124.9
- C2-C3-C4: 109.2
- C2-C3-C10: 112.0
- C4-C3-C10: 111.1
- C3-C4-C5: 111.1
- C4-C5-C6: 109.8
- C5-C6-C7: 113.0
- C5-C6-N9: 114.1
- C7-C6-N9: 108.5
- C6-C7-O8: 124.0
- C6-N9-C10: 111.5
- N9-C10-C3: 113.6

O=C[C@H]1CC[C@H](CCO)C[C@H]1C(=O)O

bond: length (Å)
- O1=C2: 1.205
- C2-C3: 1.511
- C3-C4: 1.522
- C4-C5: 1.527
- C5-C6: 1.525
- C6-C7: 1.523
- C7-C8: 1.524
- C8-O9: 1.418
- C6-C10: 1.529
- C10-C11: 1.525
- C11-C12: 1.516
- C12=O13: 1.205
- C12-O14: 1.345
- C11-C3: 1.539

angle: value (degrees)
- O1-C2-C3: 124.0
- C2-C3-C4: 113.3
- C2-C3-C11: 113.6
- C4-C3-C11: 112.1
- C3-C4-C5: 110.8
- C4-C5-C6: 111.0
- C5-C6-C7: 112.9
- C5-C6-C10: 109.8
- C7-C6-C10: 112.3
- C6-C7-C8: 113.0
- C7-C8-O9: 112.9
- C6-C10-C11: 111.1
- C10-C11-C12: 109.5
- C10-C11-C3: 109.9

O=C[C@H]1CC[C@@H](CCO)C[C@H]1C(=O)O

bond: length (Å)
- O1=C2: 1.207
- C2-C3: 1.508
- C3-C4: 1.532
- C4-C5: 1.525
- C5-C6: 1.526
- C6-C7: 1.526
- C7-C8: 1.513
- C8-O9: 1.424
- C6-C10: 1.528
- C10-C11: 1.528
- C11-C12: 1.512
- C12=O13: 1.204
- C12-O14: 1.346
- C11-C3: 1.527

angle: value (degrees)
- O1-C2-C3: 125.3
- C2-C3-C4: 109.5
- C2-C3-C11: 112.7
- C4-C3-C11: 111.0
- C3-C4-C5: 111.7
- C4-C5-C6: 111.4
- C5-C6-C7: 112.6
- C5-C6-C10: 110.4
- C7-C6-C10: 109.5
- C6-C7-C8: 114.6
- C7-C8-O9: 108.1
- C6-C10-C11: 111.5
- C10-C11-C12: 115.0
- C10-C11-C3: 112.5